## Calculated enthalpies of isomers of C9H16O (isolated molecules, 298.15 K, ±0.009 eV)

{"isomer": "O[C@H]1CC[C@@H]2CCC[C@H]2C1", "enthalpy_above_the_lowest_of_these_ev": 0.000}
{"isomer": "O[C@H]1CC[C@H]2CCC[C@@H]2C1", "enthalpy_above_the_lowest_of_these_ev": 0.013}
{"isomer": "O[C@H]1CC[C@H]2CCC[C@H]2C1", "enthalpy_above_the_lowest_of_these_ev": 0.019}
{"isomer": "O[C@H]1CC[C@@H]2CCC[C@@H]2C1", "enthalpy_above_the_lowest_of_these_ev": 0.031}